Calculated conformers (gas phase, atoms numbered as in the SMILES, hydrogens last, ±0.4 kJ/mol)

O=C(N[C@]12CCCC[C@H]1CNCC2)[C@H]1CC[C@@H]2CCOC[C@]21Cl:

conformer,shape,energy above the lowest (kJ/mol)
1,O1-C2-N3-C4 -7°; C2-N3-C4-C5 58°; O1-C2-C14-C15 -42°,0.0
2,O1-C2-N3-C4 11°; C2-N3-C4-C5 -63°; O1-C2-C14-C15 -36°; hydrogen bond N3-H···N11 2.21 Å,2.1
3,O1-C2-N3-C4 0°; C2-N3-C4-C5 -178°; O1-C2-C14-C15 -35°,4.7
4,O1-C2-N3-C4 0°; C2-N3-C4-C5 -62°; O1-C2-C14-C15 -45°,7.6
5,O1-C2-N3-C4 -2°; C2-N3-C4-C5 -176°; O1-C2-C14-C15 -37°,10.0

O=C(N[C@]12CCCC[C@H]1CNCC2)[C@@H]1CC[C@@H]2CCOC[C@]21Cl:

conformer,shape,energy above the lowest (kJ/mol)
1,O1-C2-N3-C4 4°; C2-N3-C4-C5 -62°; O1-C2-C14-C15 -79°; N3 on C4 axial; C13 on C4 equatorial; C10 on C9 axial; N3 on C4 equatorial; C5 on C4 axial; C8 on C9 equatorial; C16 on C17 equatorial; Cl23 on C22 axial; C14 on C22 equatorial,0.0
2,O1-C2-N3-C4 -5°; C2-N3-C4-C5 180°; O1-C2-C14-C15 179°; N3 on C4 axial; C13 on C4 equatorial; C10 on C9 axial; N3 on C4 equatorial; C5 on C4 axial; C8 on C9 equatorial; C16 on C17 equatorial; Cl23 on C22 axial; C14 on C22 equatorial,1.4
3,O1-C2-N3-C4 0°; C2-N3-C4-C5 179°; O1-C2-C14-C15 13°; N3 on C4 axial; C13 on C4 equatorial; C10 on C9 axial; N3 on C4 equatorial; C5 on C4 axial; C8 on C9 equatorial; C16 on C17 equatorial; Cl23 on C22 axial; C14 on C22 equatorial,4.0
4,O1-C2-N3-C4 -4°; C2-N3-C4-C5 64°; O1-C2-C14-C15 169°,9.5
5,O1-C2-N3-C4 -1°; C2-N3-C4-C5 -61°; O1-C2-C14-C15 13°,14.6